Computed positions (Å), relaxed molecules. Atoms in no particular order

17
C5H8N2O2
N -0.293 0.787 -1.163
C 1.456 0.053 0.469
C 0.206 0.881 0.196
H 0.501 -1.865 0.782
H 1.003 -1.576 -0.886
C 1.277 -1.425 0.157
H 0.133 1.235 -1.953
H 0.380 1.921 0.484
H 1.707 0.191 1.521
C -1.608 0.426 -1.231
C -0.991 0.374 0.998
H 2.278 0.469 -0.116
H 2.200 -1.968 0.347
N -1.988 0.137 0.087
O -1.037 0.205 2.191
H -2.905 -0.200 0.318
O -2.317 0.353 -2.201

Bonds of each atom but hydrogen, with their lengths:
N1: C3 1.451, H7 1.003, C10 1.365
C2: C3 1.524, C6 1.521, H9 1.090, H12 1.091
C3: N1 1.451, C2 1.524, H8 1.093, C11 1.527
C6: C2 1.521, H4 1.089, H5 1.089, H13 1.088
C10: N1 1.365, N14 1.402, O17 1.204
C11: C3 1.527, N14 1.371, O15 1.206
N14: C10 1.402, C11 1.371, H16 1.004
O15: C11 1.206
O17: C10 1.204

Double bonds: C10=O17, C11=O15

SMILES: CC[C@H]1NC(=O)NC1=O

Atoms in the order of the SMILES: C6, C2, C3, N1, C10, O17, N14, C11, O15


33
C13H20
H 0.379 2.570 1.441
H -3.074 -1.424 -0.751
H -3.188 0.201 -2.653
H -0.688 0.664 1.039
H -3.013 -0.070 0.397
C 0.326 -2.509 0.123
C -2.723 -0.404 -0.602
C -1.228 -0.100 -0.857
H 2.158 -2.792 -1.098
C -0.220 -1.422 1.041
H -1.210 -1.698 1.408
H -1.658 2.037 -0.733
H -0.437 -2.818 -0.600
H 3.262 0.939 2.617
H -1.135 1.597 -2.371
H 0.566 -3.404 0.700
H 1.943 2.870 2.206
C -0.287 -0.070 0.333
C -3.076 0.654 -1.670
C 1.904 -0.759 -0.692
H -3.927 1.304 -1.479
H 1.005 1.141 -0.870
C 1.458 2.478 1.315
C 1.127 0.379 -0.091
H 3.077 -0.584 1.580
C 1.547 -2.042 -0.611
C 2.780 0.434 1.790
C -1.661 1.246 -1.485
H 0.432 -1.327 1.913
C 1.856 1.054 1.053
H -0.838 -0.759 -1.637
H 2.815 -0.495 -1.219
H 1.731 3.108 0.466

Bonds of each atom but hydrogen, with their lengths:
C6: C10 1.524, H13 1.096, H16 1.092, C26 1.499
C7: H2 1.089, H5 1.093, C8 1.547, C19 1.544
C8: C7 1.547, C18 1.517, C28 1.547, H31 1.093
C10: C6 1.524, H11 1.091, C18 1.528, H29 1.093
C18: H4 1.095, C8 1.517, C10 1.528, C24 1.543
C19: H3 1.088, C7 1.544, H21 1.088, C28 1.545
C20: C24 1.503, C26 1.334, H32 1.085
C23: H1 1.090, H17 1.088, C30 1.502, H33 1.092
C24: C18 1.543, C20 1.503, H22 1.097, C30 1.515
C26: C6 1.499, H9 1.083, C20 1.334
C27: H14 1.082, H25 1.081, C30 1.335
C28: C8 1.547, H12 1.091, H15 1.089, C19 1.545
C30: C23 1.502, C24 1.515, C27 1.335

Double bonds: C20=C26, C27=C30

SMILES: C=C(C)[C@H]1C=CCC[C@@H]1C1CCC1

Atoms in the order of the SMILES: C27, C30, C23, C24, C20, C26, C6, C10, C18, C8, C7, C19, C28